Calculated bond lengths and angles (gas phase, atoms numbered as in the SMILES, hydrogens last)

C=C[C@@H](SC#N)S(C)(=O)=O

bond,length (Å)
C1=C2,1.330
C2-C3,1.499
C3-S4,1.809
S4-C5,1.690
C5#N6,1.162
C3-S7,1.819
S7-C8,1.762
S7=O9,1.434
S7=O10,1.429

angle,value (degrees)
C1-C2-C3,126.1
C2-C3-S4,117.8
C2-C3-S7,111.8
S4-C3-S7,113.2
C3-S4-C5,101.1
S4-C5-N6,177.3
C3-S7-C8,105.7
C3-S7-O9,104.7
C3-S7-O10,107.5
C8-S7-O9,108.3
C8-S7-O10,109.3
O9-S7-O10,120.4

CO[C@@H](OC(=O)c1ccsc1)C(=O)CO

bond,length (Å)
C1-O2,1.420
O2-C3,1.377
C3-O4,1.426
O4-C5,1.358
C5=O6,1.204
C5-C7,1.468
C7:C8,1.424
C8:C9,1.362
C9:S10,1.715
S10:C11,1.701
C3-C12,1.530
C12=O13,1.209
C12-C14,1.505
C14-O15,1.399
C11:C7,1.372

angle,value (degrees)
C1-O2-C3,113.3
O2-C3-O4,112.7
O2-C3-C12,109.6
O4-C3-C12,111.8
C3-O4-C5,115.1
O4-C5-O6,123.1
O4-C5-C7,112.0
O6-C5-C7,124.9
C5-C7-C8,122.3
C5-C7-C11,125.0
C8-C7-C11,112.7
C7-C8-C9,111.9
C8-C9-S10,111.7
C9-S10-C11,92.3

CN(C)C=C=CBr

bond,length (Å)
C1-N2,1.450
N2-C3,1.446
N2-C4,1.381
C4=C5,1.323
C5=C6,1.296
C6-Br7,1.920

angle,value (degrees)
C1-N2-C3,114.6
C1-N2-C4,115.7
C3-N2-C4,115.9
N2-C4-C5,125.8
C4-C5-C6,172.2
C5-C6-Br7,122.2

CC(=O)N1CCC(C2CC2)CC1

bond,length (Å)
C1-C2,1.513
C2=O3,1.222
C2-N4,1.365
N4-C5,1.454
C5-C6,1.524
C6-C7,1.528
C7-C8,1.505
C8-C9,1.500
C9-C10,1.506
C7-C11,1.528
C11-C12,1.525
C12-N4,1.451
C10-C8,1.501

angle,value (degrees)
C1-C2-O3,120.7
C1-C2-N4,117.3
O3-C2-N4,122.0
C2-N4-C5,119.2
C2-N4-C12,124.7
C5-N4-C12,113.9
N4-C5-C6,110.3
C5-C6-C7,111.4
C6-C7-C8,111.6
C6-C7-C11,110.1
C8-C7-C11,111.5
C7-C8-C9,119.5
C7-C8-C10,119.6
C9-C8-C10,60.3